**Geometry and vibrations, computed (gas phase, Å, at the energy minimum)**

CCOC[C@H]1CNC[C@H]1[C@](N)(c1ccc[nH]1)[C@H](C=O)OC(F)(F)F, C15H22F3N3O3:

Frequencies (harmonic, cm-1): 19, 31, 38, 48, 50, 61, 70, 79, 88, 98, 113, 142, 151, 161, 169, 197, 211, 234, 250, 258, 275, 300, 319, 327, 337, 352, 389, 424, 446, 469, 494, 529, 548, 567, 590, 598, 617, 634, 666, 686, 692, 722, 726, 748, 808, 824, 826, 859, 882, 886, 898, 901, 913, 920, 952, 959, 969, 978, 1031, 1034, 1057, 1060, 1080, 1081, 1086, 1095, 1105, 1116, 1134, 1141, 1155, 1166, 1175, 1180, 1189, 1190, 1235, 1241, 1250, 1258, 1263, 1274, 1286, 1302, 1306, 1316, 1319, 1337, 1351, 1358, 1372, 1389, 1399, 1408, 1411, 1420, 1445, 1450, 1459, 1467, 1492, 1497, 1508, 1511, 1523, 1533, 1536, 1592, 1670, 1776, 2964, 2979, 2989, 2991, 3010, 3013, 3048, 3054, 3069, 3078, 3084, 3106, 3118, 3128, 3133, 3251, 3266, 3276, 3480, 3573, 3574, 3656
Zero-point energy: 10.251 eV
Entropy at 298.15 K (vibrations below 60 cm^-1 counted as 60): 688.2 J/(mol K)
Rotational constants (GHz): 0.372, 0.160, 0.134

46
CCOC[C@H]1CNC[C@H]1[C@](N)(c1ccc[nH]1)[C@H](C=O)OC(F)(F)F
C -1.40 -0.93 -1.88
H 2.65 5.12 -0.40
H -0.23 -0.56 2.29
H -1.66 -3.94 -0.77
H -1.97 2.42 2.10
N -1.28 2.01 1.48
H 1.71 0.67 1.72
N 1.35 -1.80 0.54
C -0.99 -0.87 -3.24
H 4.08 4.09 -0.51
H -0.70 -2.81 1.84
F -2.81 -2.26 2.93
C 0.06 2.04 2.05
O -2.34 -2.12 0.76
C 3.16 4.39 -1.02
H 1.06 -1.10 -4.09
H -2.36 0.20 1.82
H 1.73 -1.40 -1.67
C -0.97 -2.54 0.82
C -0.81 -3.75 -0.10
H 1.63 -1.66 1.50
C -0.05 -1.38 0.36
H 0.20 1.76 -0.69
H 3.43 4.86 -1.96
H 2.79 2.44 -1.88
O 0.18 -4.43 -0.10
C -3.14 -2.66 1.69
N 0.79 -1.25 -1.99
C 2.28 3.19 -1.25
C -1.61 0.61 1.14
C 0.78 0.97 1.24
H 1.45 -2.79 0.35
C -0.27 -1.15 -1.12
H -1.62 -0.70 -4.10
C 1.12 1.49 -0.15
C 0.37 -1.07 -3.27
F -4.38 -2.27 1.45
H 0.52 3.02 1.94
H 1.64 0.73 -0.73
H 1.36 3.48 -1.78
H 0.09 1.76 3.11
O 1.95 2.62 -0.00
C -0.28 -0.15 1.27
F -3.10 -3.99 1.69
H -2.00 0.56 0.13
H -2.40 -0.83 -1.51

CCOC[C@H]1CNC[C@H]1[C@](N)(c1ccc[nH]1)[C@@H](C=O)OC(F)(F)F, C15H22F3N3O3:

Frequencies (harmonic, cm-1): 24, 32, 40, 55, 63, 63, 73, 81, 95, 106, 123, 138, 141, 160, 197, 201, 211, 239, 264, 287, 296, 312, 317, 345, 362, 377, 409, 425, 438, 462, 488, 516, 534, 564, 587, 604, 631, 644, 660, 685, 688, 711, 733, 774, 805, 808, 817, 822, 878, 890, 894, 903, 920, 936, 956, 967, 977, 1001, 1018, 1024, 1038, 1054, 1063, 1075, 1092, 1100, 1104, 1108, 1118, 1134, 1149, 1157, 1171, 1198, 1205, 1207, 1223, 1235, 1251, 1264, 1267, 1275, 1286, 1292, 1306, 1314, 1336, 1341, 1348, 1366, 1377, 1393, 1402, 1414, 1421, 1425, 1443, 1444, 1449, 1470, 1498, 1499, 1503, 1515, 1526, 1531, 1542, 1596, 1669, 1778, 2991, 3000, 3001, 3006, 3038, 3045, 3051, 3063, 3072, 3075, 3079, 3086, 3095, 3125, 3135, 3250, 3267, 3276, 3475, 3553, 3575, 3658
Zero-point energy: 10.270 eV
Entropy at 298.15 K (vibrations below 60 cm^-1 counted as 60): 680.8 J/(mol K)
Rotational constants (GHz): 0.273, 0.206, 0.159

46
CCOC[C@H]1CNC[C@H]1[C@](N)(c1ccc[nH]1)[C@@H](C=O)OC(F)(F)F
F 3.64 0.19 -2.66
H 1.43 -0.03 3.18
N -0.32 -1.25 2.92
C 0.45 -0.57 0.76
C -1.33 1.16 1.57
H 2.91 -2.00 -1.31
H 1.21 0.12 -2.54
H 0.08 -1.92 3.56
H 0.34 -2.64 1.42
F 4.45 1.12 -0.89
C 3.37 1.01 -1.64
H -4.16 3.95 0.83
H 2.59 -4.60 -1.96
F 3.10 2.21 -2.17
C 0.35 0.05 3.01
H -1.17 -2.85 -1.31
O -1.48 1.94 0.39
H -1.53 0.36 -0.81
C 0.24 -0.63 -0.76
H -3.51 1.59 0.27
H -2.45 4.36 1.04
C 1.98 -2.52 -1.41
C -0.23 -1.72 1.52
H -1.23 -1.90 1.12
C -2.80 2.43 0.18
C -3.18 3.56 1.11
C 1.81 -3.89 -1.74
C 1.08 0.46 -1.51
N -1.17 -0.53 -1.13
C 0.72 -1.99 -1.22
H -1.54 1.77 2.45
C 0.10 0.66 1.63
H 1.53 -0.70 0.90
H -2.05 0.33 1.56
H 0.77 1.50 1.44
H 0.75 2.56 -0.80
H -3.24 3.23 2.15
C 0.43 1.84 -1.57
H -0.07 0.64 3.82
O -0.36 2.12 -2.43
H -0.09 -5.05 -1.95
C 0.46 -4.15 -1.74
H -1.26 -0.52 -2.14
N -0.19 -2.99 -1.42
H -2.81 2.77 -0.86
O 2.37 0.56 -0.87

CCOCCC(=O)N1CO[C@H]2CN[C@](C)(C(F)(F)F)[C@]21[N+](=O)[O-], C12H18F3N3O5:

Frequencies (harmonic, cm-1): 20, 33, 53, 64, 70, 74, 108, 118, 127, 152, 167, 178, 187, 201, 234, 253, 264, 268, 281, 289, 306, 322, 334, 360, 377, 403, 430, 442, 462, 473, 490, 535, 552, 564, 599, 628, 649, 701, 710, 751, 773, 820, 825, 828, 849, 854, 884, 916, 952, 975, 999, 1012, 1028, 1061, 1064, 1079, 1091, 1100, 1102, 1136, 1145, 1154, 1170, 1175, 1183, 1191, 1202, 1220, 1231, 1242, 1247, 1268, 1272, 1290, 1298, 1306, 1309, 1346, 1362, 1368, 1385, 1390, 1411, 1422, 1430, 1436, 1450, 1454, 1492, 1493, 1498, 1506, 1509, 1520, 1530, 1534, 1541, 1634, 1739, 2993, 3006, 3022, 3034, 3036, 3048, 3051, 3059, 3080, 3107, 3128, 3134, 3138, 3144, 3149, 3180, 3182, 3566
Zero-point energy: 8.802 eV
Entropy at 298.15 K (vibrations below 60 cm^-1 counted as 60): 637.6 J/(mol K)
Rotational constants (GHz): 0.527, 0.192, 0.187

41
CCOCCC(=O)N1CO[C@H]2CN[C@](C)(C(F)(F)F)[C@]21[N+](=O)[O-]
H -2.10 -0.98 2.03
C -0.30 2.51 1.89
C -1.71 -1.48 -1.64
C 0.58 1.78 0.87
C 0.26 0.28 1.11
F 1.70 1.04 3.38
H -0.88 3.29 1.40
O 1.92 -1.23 1.84
H -1.82 1.69 -0.40
H -2.32 -0.62 -1.89
H -0.76 -1.89 2.75
H 2.99 0.17 -4.23
H 1.63 2.01 0.97
N 1.52 -0.56 0.91
N -0.65 0.00 0.03
H 0.32 2.96 2.67
H -2.36 -2.33 -1.44
H -1.33 -2.09 -3.68
H 1.80 -1.70 -3.09
H -0.14 -2.66 -2.49
H 1.06 -1.36 -4.66
O 2.04 -0.48 -0.19
C -0.90 1.22 -0.74
C 0.59 0.36 3.70
H -0.91 1.02 -1.81
C -0.88 -1.28 -0.39
F 0.96 -0.79 4.25
C -1.31 -0.96 2.78
H -1.77 -0.84 3.76
O 0.22 2.03 -0.47
C 1.25 -0.95 -3.66
H 2.20 0.73 -2.75
O 0.02 -0.67 -3.01
C -0.77 -1.82 -2.78
F -0.00 1.06 4.69
C -0.40 0.23 2.51
H 1.48 1.08 -4.33
N -1.19 1.45 2.39
H -1.64 1.69 3.26
O -0.43 -2.23 0.22
C 2.03 0.34 -3.75

CCOCCC(=O)N1CO[C@H]2CN[C@](C)(C(F)(F)F)[C@@]21[N+](=O)[O-], C12H18F3N3O5:

Frequencies (harmonic, cm-1): 28, 35, 48, 58, 67, 75, 106, 125, 130, 146, 165, 176, 191, 209, 223, 240, 253, 255, 283, 293, 312, 327, 357, 365, 377, 391, 418, 423, 465, 481, 509, 518, 530, 570, 586, 599, 609, 674, 676, 723, 741, 751, 802, 819, 841, 858, 878, 927, 933, 936, 996, 1003, 1036, 1040, 1054, 1086, 1095, 1104, 1112, 1122, 1134, 1158, 1172, 1178, 1181, 1198, 1206, 1212, 1218, 1234, 1247, 1268, 1274, 1296, 1326, 1335, 1342, 1354, 1356, 1393, 1396, 1411, 1415, 1418, 1425, 1429, 1460, 1473, 1486, 1497, 1500, 1507, 1514, 1525, 1530, 1535, 1542, 1616, 1758, 3011, 3022, 3034, 3042, 3055, 3072, 3076, 3080, 3085, 3102, 3122, 3125, 3129, 3133, 3158, 3166, 3186, 3583
Zero-point energy: 8.793 eV
Entropy at 298.15 K (vibrations below 60 cm^-1 counted as 60): 641.2 J/(mol K)
Rotational constants (GHz): 0.497, 0.194, 0.175

41
CCOCCC(=O)N1CO[C@H]2CN[C@](C)(C(F)(F)F)[C@@]21[N+](=O)[O-]
H 2.89 0.31 0.86
C -0.12 -0.68 -1.17
H -4.78 2.89 -2.12
C -3.84 2.55 -2.55
H -3.36 1.23 -0.91
C -0.29 -0.14 -2.57
H 0.40 1.99 -0.88
O -1.64 1.69 -1.94
H -4.07 1.76 -3.26
C -1.65 0.51 -2.71
O -1.24 0.65 1.02
C -2.92 2.07 -1.46
N -0.42 0.10 1.72
H 0.89 -3.54 2.57
C 2.43 -2.40 0.77
O -0.74 -1.65 -0.78
H 3.23 0.69 3.18
F 1.83 -2.90 -0.32
F 3.44 -1.64 0.33
N 2.19 -1.13 2.84
H -0.22 -1.00 -3.24
H -0.32 -2.28 2.79
H -1.85 0.72 -3.76
C 1.21 1.38 -0.50
H -2.42 -0.18 -2.35
C 0.39 -2.70 2.09
H 1.78 -1.48 3.70
C 1.43 -1.66 1.68
C 2.24 0.36 2.86
O -0.53 -0.08 2.92
N 0.80 -0.05 -0.36
H 1.48 0.80 3.50
F 2.98 -3.42 1.42
H 0.49 0.57 -2.83
C 0.91 -0.37 1.01
H 2.10 1.44 -1.13
H -2.72 2.86 -0.74
H -3.39 3.38 -3.09
H -0.15 -3.06 1.21
C 2.00 0.62 1.40
O 1.53 1.81 0.82

CCOCCC(=O)N1CO[C@H]2CN[C@@](C)(C(F)(F)F)[C@@]21[N+](=O)[O-], C12H18F3N3O5:

Frequencies (harmonic, cm-1): 21, 30, 38, 59, 68, 79, 85, 106, 136, 142, 163, 170, 176, 205, 238, 248, 257, 271, 282, 295, 316, 322, 344, 373, 381, 398, 427, 436, 457, 471, 482, 509, 536, 574, 588, 598, 614, 679, 697, 730, 752, 756, 822, 824, 851, 869, 878, 908, 950, 965, 1000, 1014, 1044, 1050, 1071, 1094, 1099, 1107, 1117, 1127, 1144, 1154, 1161, 1172, 1183, 1191, 1198, 1214, 1227, 1237, 1240, 1253, 1270, 1286, 1307, 1307, 1346, 1352, 1358, 1385, 1387, 1407, 1411, 1420, 1444, 1452, 1454, 1483, 1490, 1493, 1498, 1507, 1513, 1521, 1535, 1538, 1542, 1625, 1751, 2991, 3001, 3021, 3028, 3042, 3048, 3058, 3070, 3078, 3083, 3128, 3131, 3132, 3135, 3140, 3155, 3166, 3596
Zero-point energy: 8.788 eV
Entropy at 298.15 K (vibrations below 60 cm^-1 counted as 60): 643.0 J/(mol K)
Rotational constants (GHz): 0.411, 0.207, 0.198

41
CCOCCC(=O)N1CO[C@H]2CN[C@@](C)(C(F)(F)F)[C@@]21[N+](=O)[O-]
O 0.66 -0.96 -3.77
H -0.39 -2.81 1.57
H 0.88 1.83 -3.52
C 1.34 -1.63 0.20
C 1.78 0.05 -1.15
C -0.20 1.01 -1.96
C 2.24 0.86 -2.33
H 1.52 -1.25 1.21
C -1.36 0.95 -3.01
H 2.50 0.24 -3.19
H -0.65 0.06 4.68
H 0.07 1.82 0.03
C 0.35 -0.35 -1.49
N 0.06 -1.07 -0.31
H -1.38 1.15 3.49
O -2.19 -0.94 -0.39
H -0.87 2.83 -1.06
H 0.68 2.16 4.48
O 2.34 -1.16 -0.70
H 1.70 0.74 -0.31
O 0.21 -2.55 -2.38
N 0.40 -1.39 -2.66
C -0.49 0.54 3.70
C 0.75 1.39 3.71
F -0.94 1.30 -4.24
H -1.61 1.38 -0.35
N 1.01 1.67 -2.54
C -0.69 1.81 -0.75
O -0.35 -0.45 2.70
H -2.13 -2.86 1.30
H 1.63 0.78 3.92
H 1.35 -2.71 0.17
H -1.63 -1.85 3.51
C -1.19 -1.38 0.15
H 0.89 1.87 2.75
H -2.38 -0.67 2.42
H 3.08 1.51 -2.08
C -1.27 -2.20 1.41
C -1.49 -1.28 2.59
F -1.91 -0.26 -3.11
F -2.34 1.80 -2.70

CCOCC[C@]1([Si](C)(C)C)SCCc2c1cn(C(=O)O)c2C=O, C16H25NO4SSi:

Frequencies (harmonic, cm-1): 24, 32, 40, 51, 67, 81, 89, 92, 115, 136, 144, 149, 165, 177, 185, 187, 193, 198, 215, 220, 232, 239, 245, 261, 265, 299, 306, 325, 337, 349, 356, 378, 418, 433, 457, 475, 547, 556, 609, 627, 637, 651, 684, 692, 700, 706, 724, 735, 760, 767, 770, 809, 821, 825, 835, 854, 860, 863, 874, 880, 905, 927, 961, 978, 985, 1019, 1024, 1054, 1063, 1094, 1129, 1149, 1164, 1177, 1186, 1189, 1221, 1235, 1280, 1282, 1288, 1293, 1300, 1306, 1316, 1324, 1350, 1365, 1371, 1400, 1403, 1421, 1428, 1436, 1453, 1459, 1463, 1465, 1469, 1472, 1473, 1474, 1478, 1484, 1490, 1495, 1506, 1518, 1530, 1532, 1590, 1672, 1844, 2937, 2987, 2992, 3021, 3026, 3026, 3027, 3029, 3038, 3048, 3048, 3061, 3066, 3088, 3101, 3105, 3106, 3116, 3118, 3119, 3119, 3125, 3128, 3133, 3280
Zero-point energy: 10.691 eV
Entropy at 298.15 K (vibrations below 60 cm^-1 counted as 60): 711.1 J/(mol K)
Rotational constants (GHz): 0.315, 0.178, 0.173

48
CCOCC[C@]1([Si](C)(C)C)SCCc2c1cn(C(=O)O)c2C=O
O 3.58 1.02 3.19
O 4.48 -0.53 1.40
H -0.41 -2.73 -2.19
C -2.13 -2.50 1.42
C 3.53 -0.87 0.57
C 1.70 0.53 1.80
H -3.96 -3.03 -1.15
H -1.66 2.43 -1.62
H 0.20 -3.26 -0.62
H 3.62 2.27 -1.87
H -2.76 1.61 2.62
H 2.60 3.61 -1.31
C 0.35 0.73 1.50
C -0.85 1.84 -2.04
H -0.80 2.03 -3.12
C 2.68 2.53 -1.37
N 2.22 -0.33 0.83
H 2.72 2.14 -0.35
H 1.46 2.35 -3.14
C -2.02 0.98 2.13
O 3.69 -1.59 -0.37
C -1.27 -0.14 -0.38
H -0.64 2.58 1.81
C -0.63 1.58 2.24
H -2.36 -3.57 1.44
H -2.05 -0.01 2.60
H 1.42 -1.31 -0.85
C -0.70 -3.09 -1.20
C 0.04 -0.02 0.35
H -1.22 -2.35 2.00
C 1.51 1.95 -2.12
H -0.36 1.67 3.29
H -2.95 -1.97 1.91
Si -1.91 -1.94 -0.35
H 4.18 0.09 2.14
H 1.61 0.86 -2.19
H -2.08 0.15 -2.36
S -2.59 0.88 0.42
C -1.15 0.35 -1.84
H 1.75 1.78 3.51
H -4.26 -1.31 -0.87
H -1.19 -4.06 -1.35
H -0.38 -0.26 -2.33
C -3.54 -2.03 -1.26
C 2.39 1.14 2.89
H -3.42 -1.84 -2.33
C 1.21 -0.66 -0.03
O 0.33 2.30 -1.42